## Computed heats of reaction (gas phase, 298.15 K, from a machine-learned potential, ±1 kcal/mol)

reaction: type; ΔH (kcal/mol)
- CC(C)(C)C(Cl)NS(=O)(=O)c1ccccc1 + Cl = CC(C)(C)CNS(=O)(=O)c1ccccc1 + ClCl: reverse of the chlorination of a saturated carbon; 31.7
- CC(C)(C)c1ccc(Cl)c(S(=O)(=O)NCC#N)c1 + Cl = CC(C)(C)c1cccc(S(=O)(=O)NCC#N)c1 + ClCl: reverse of the chlorination of the aromatic ring; 24.9
- CC(C)(C)c1cccc(S(=O)(=O)NCC(=O)O)c1 + N = CC(C)(C)c1cccc(S(=O)(=O)NCC(N)=O)c1 + O: reverse of the hydrolysis of the C(=O)-N bond; -1.6
- CC(C)(CCl)c1cccc(S(=O)(=O)NCC=O)c1 + Cl = CC(C)(C)c1cccc(S(=O)(=O)NCC=O)c1 + ClCl: reverse of the chlorination of a saturated carbon; 28.7